## Enthalpies of isomers, calculated (gas phase, 298.15 K)

### C17H21N5OS (±0.3 kcal/mol)

isomer                                                    enthalpy above the lowest of these (kcal/mol)
O=C(N[C@@]12NCN[C@@H]1CC[C@@H]1SCC[C@H]12)n1cnc2ccccc21   2.9
O=C(N[C@@]12NCN[C@H]1CC[C@@H]1SCC[C@@H]12)n1cnc2ccccc21   2.1
O=C(N[C@@]12NCN[C@@H]1CC[C@@H]1SCC[C@@H]12)n1cnc2ccccc21  0.8
O=C(N[C@@]12NCN[C@@H]1CC[C@H]1SCC[C@H]12)n1cnc2ccccc21    0.0

### C12H18O (±0.6 kcal/mol)

isomer                               enthalpy above the lowest of these (kcal/mol)
C=C[C@@H](COC)C[C@H](C#CC)C=C        73.1
CC(=O)[C@H]1C=C[C@@H](C(C)(C)C)C=C1  10.4
COc1cccc(CCC(C)C)c1                  0.0

### C5H2N4O2 (±0.5 kcal/mol)

isomer                     enthalpy above the lowest of these (kcal/mol)
C#Cc1nnncc1[N+](=O)[O-]    127.5
C#Cc1ncc([N+](=O)[O-])nn1  110.3
N#Cc1ccc([N+](=O)[O-])nn1  72.5
O=Cc1cnc2nnoc2n1           22.7
N#Cc1ncc(C(=O)O)nn1        0.0

### C3H3BrF3N (±0.18 kcal/mol)

isomer                    enthalpy above the lowest of these (kcal/mol)
FC(F)(F)[C@@H]1C[N@]1Br   3.7
FC(F)(F)[C@@H]1C[N@@]1Br  0.0

### C10H18N3OPS (±0.3 kcal/mol)

isomer                              enthalpy above the lowest of these (kcal/mol)
CP(C)[C@@H]1CC[C@@H](NCCO)c2snnc21  0.5
CP(C)[C@@H]1CC[C@H](NCCO)c2snnc21   0.0

### C4H5BrO3 (±0.18 kcal/mol)

isomer           enthalpy above the lowest of these (kcal/mol)
O=C(/C=C/O)OCBr  6.4
O=C(/C=C\O)OCBr  0.0

### C7H12O2 (±0.4 kcal/mol)

isomer                        enthalpy above the lowest of these (kcal/mol)
CC(C)[C@@H]1O[C@H]1[C@H]1CO1  48.2
C=CCO[C@@H](C=C)OC            45.1
C=C[C@@H](O)C[C@H](O)C=C      28.1
C=CCOC(=O)CCC                 3.9
C=C[C@@H](C)OC(=O)CC          0.0
C=C[C@@H](CC)OC(C)=O          0.0

### C6H10ClN (±0.4 kcal/mol)

isomer               enthalpy above the lowest of these (kcal/mol)
CN(C)C1=C[C@@H]1CCl  32.2
C=CN[C@@H](C=C)CCl   0.0